# Computed conformers of CN(C=O)CCCO (gas phase, atoms numbered as in the SMILES, hydrogens last, ±0.1 kcal/mol)

conformer	shape	relative energy (kcal/mol)
1	C1-N2-C3-O4 -176°; C1-N2-C5-C6 84°; N2-C5-C6-C7 62°; C5-C6-C7-O8 58°; C6-C7-O8-H19 -80°; hydrogen bond O8-H···O4 1.93 Å	0.00
2	C1-N2-C3-O4 175°; C1-N2-C5-C6 -82°; N2-C5-C6-C7 -84°; C5-C6-C7-O8 66°; C6-C7-O8-H19 -77°; hydrogen bond O8-H···O4 1.91 Å	2.18
3	C1-N2-C3-O4 179°; C1-N2-C5-C6 104°; N2-C5-C6-C7 -56°; C5-C6-C7-O8 -56°; C6-C7-O8-H19 -66°	4.12
4	C1-N2-C3-O4 175°; C1-N2-C5-C6 -89°; N2-C5-C6-C7 179°; C5-C6-C7-O8 -64°; C6-C7-O8-H19 178°	4.45
5	C1-N2-C3-O4 169°; C1-N2-C5-C6 -70°; N2-C5-C6-C7 -58°; C5-C6-C7-O8 79°; C6-C7-O8-H19 -162°	4.51